Geometry (calculated, gas phase, Å, at the energy minimum)

44
C18H24OS
C -2.548 1.411 -2.591
C -0.719 0.928 -0.111
H 5.040 -1.948 3.552
C -1.017 2.346 -0.623
H -1.720 -0.749 0.830
H -0.213 -1.133 -2.900
H -3.212 0.710 -2.078
H -3.142 0.607 2.347
C 2.186 -3.084 1.210
H 0.022 1.083 0.681
H 4.357 -4.326 3.494
C -1.932 0.292 0.570
H -1.869 3.412 -2.256
H -0.384 3.281 1.227
C -0.839 -0.466 -2.301
C 0.720 -1.114 -0.462
C -2.274 1.040 1.853
C -2.153 2.548 -1.648
O 2.350 0.430 0.353
H 1.095 -1.816 -1.214
H -0.083 2.693 -1.079
C 2.568 -1.742 1.236
H -0.605 1.287 -3.532
H 0.030 -1.692 0.157
H -3.052 2.844 -1.104
H -1.472 4.282 0.262
H 0.795 0.686 -1.573
H -2.801 0.287 -0.088
C 4.242 -2.266 2.895
C 2.832 -4.012 2.019
S -2.705 2.772 1.565
C -1.409 0.614 -3.215
C -1.264 3.260 0.582
H -1.779 0.130 -4.121
H 3.890 -0.299 2.089
C 0.011 0.053 -1.146
C 1.914 -0.704 0.379
H -1.432 0.992 2.548
H 2.534 -5.051 1.991
H -1.661 -1.081 -1.918
H 1.391 -3.414 0.557
C 3.604 -1.341 2.084
C 3.857 -3.604 2.864
H -3.150 1.855 -3.386
SMILES: O=C(C[C@H]1CCCC[C@H]2CSCC[C@H]21)c1ccccc1

44
C18H24OS
H -0.685 6.262 0.155
H 2.434 4.449 2.464
C 1.674 -1.758 -1.006
H -0.549 -2.856 2.286
H 1.216 -3.898 0.882
H 0.518 -0.379 -2.110
C -0.855 -1.137 -0.677
H 1.062 6.427 1.900
H -2.453 -3.468 1.325
C -0.083 5.399 0.400
C 1.331 -2.887 1.286
C 1.002 0.571 -0.300
O -0.589 1.785 -1.604
C -0.289 4.199 -0.264
H -1.289 -2.185 -2.512
C 0.222 1.808 -0.698
C -3.164 -1.526 -1.700
H -1.043 4.106 -1.032
C -0.945 -2.374 0.230
C -1.680 -1.328 -1.955
H 2.062 0.786 -0.474
H 2.496 -1.404 -1.633
H 3.173 -2.651 0.232
H 0.900 0.438 0.779
H 2.538 -1.161 0.874
H -1.321 -0.314 -0.121
H -0.640 -3.253 -0.348
S -3.508 -2.992 -0.709
H 1.308 -2.673 -1.480
C -0.061 -2.297 1.484
H 1.817 -2.998 2.258
C 1.671 4.380 1.701
C 0.578 -0.682 -1.063
H 2.066 2.318 1.297
C 0.900 5.491 1.383
H -3.580 -0.650 -1.198
C 2.248 -2.087 0.372
H 0.006 -1.264 1.839
C 0.481 3.077 0.051
H -2.772 -1.739 1.201
C 1.461 3.175 1.040
C -2.395 -2.609 0.656
H -3.706 -1.663 -2.635
H -1.553 -0.438 -2.573
SMILES: O=C(C[C@H]1CCCC[C@H]2CSCC[C@@H]21)c1ccccc1

44
C18H24OS
H 3.133 -1.636 -0.794
C 1.452 2.022 -1.263
H 0.470 2.462 -1.079
C 1.134 -0.001 0.222
C 0.842 0.323 -3.670
H 0.147 -0.079 -4.407
H -3.282 -0.112 5.834
H 1.829 -0.095 -3.880
H 1.186 -3.449 -2.072
C 2.212 -2.200 -0.640
H 1.874 -1.637 1.403
C 0.198 -1.571 -2.160
H -0.582 0.424 -2.100
H -1.022 -0.205 0.245
H 2.119 2.366 -0.467
H 2.971 2.156 -2.796
C 1.381 -1.515 0.440
H -0.313 -1.910 -3.065
C -4.275 0.497 4.029
C 0.392 -0.053 -2.259
H 2.526 -3.175 -0.265
C -1.762 0.327 2.832
O 0.572 0.029 2.951
C 1.969 2.543 -2.595
H -2.773 0.937 1.030
H 0.424 -2.036 0.534
H -0.479 1.433 0.515
C -4.127 0.793 2.679
H -1.043 -0.247 4.758
H 2.371 0.136 -1.504
H 2.155 -2.208 -2.814
S 0.881 2.102 -3.966
C -0.392 0.224 2.238
C -2.875 0.704 2.080
C -0.247 0.387 0.739
H 1.864 0.527 0.841
C 1.376 0.493 -1.216
H -4.984 1.091 2.092
H -5.250 0.560 4.492
C 1.472 -2.400 -1.983
C -3.167 0.119 4.784
H -0.483 -1.795 -1.338
C -1.917 0.039 4.190
H 2.024 3.631 -2.598
SMILES: O=C(C[C@H]1CCCC[C@@H]2CSCC[C@H]21)c1ccccc1

44
C18H24OS
H 3.312 -5.722 -2.998
C -2.465 1.602 2.913
H 0.829 1.762 2.150
H 4.123 -3.634 -4.049
H -3.019 3.039 -0.529
C 2.871 -2.367 -2.859
C -1.951 3.260 -0.439
H -2.738 1.273 0.865
H 0.762 0.882 4.464
C 2.920 -4.767 -2.678
H -3.282 2.318 3.002
H -0.539 -0.225 4.025
H -1.621 2.624 -2.452
H -1.834 4.318 -0.682
H -2.119 0.520 -1.070
H -0.150 2.808 -1.525
S -1.264 2.049 4.182
O 1.818 0.047 -1.981
H -0.463 3.203 1.125
C -1.907 1.614 1.491
C -1.534 3.023 1.009
C 1.904 -2.304 -1.854
H 0.815 -1.310 0.554
H 3.211 -1.443 -3.304
C -1.180 2.442 -1.470
C 1.452 -3.485 -1.263
H 0.706 -3.456 -0.483
C 1.960 -4.713 -1.675
H -0.743 0.477 -2.147
H -1.232 -0.395 1.551
C 0.357 0.796 2.339
H -2.862 0.612 3.153
C -1.118 0.933 -1.230
C -0.084 0.741 3.793
H 0.675 1.201 -0.124
H 1.605 -5.623 -1.213
H -2.028 3.760 1.647
C 1.392 -0.958 -1.447
H -0.474 -1.558 -0.596
C 0.354 -0.887 -0.345
C -0.180 0.519 -0.088
C 3.376 -3.592 -3.270
H 1.125 0.035 2.176
C -0.780 0.583 1.333
SMILES: O=C(C[C@H]1CCCC[C@@H]2CSCC[C@@H]21)c1ccccc1

20
C6H12ClN
C 0.581 0.478 1.454
H -0.668 2.132 2.235
N -0.696 -1.780 -2.887
H 1.221 -0.284 1.878
H -1.622 -0.201 -1.915
H 0.739 1.700 3.305
C 0.306 1.673 2.317
H -0.192 -2.630 -2.671
C -0.501 -0.031 0.544
H -0.063 -1.191 -3.412
H -1.808 -1.764 -1.135
H -1.098 0.820 0.198
Cl 0.893 -2.245 -0.197
C -1.096 -1.123 -1.658
C 1.234 1.793 1.137
H 2.289 1.904 1.330
H 0.770 -0.139 -1.192
H -1.177 -0.699 1.083
H 0.871 2.333 0.273
C 0.018 -0.747 -0.688
SMILES: NC[C@H](Cl)CC1CC1